Relaxed molecules: calculated positions (nm); atoms in no particular order

atom  x (nm)   y (nm)   z (nm)
Cl1   0.0516   -0.4475  -0.5108
H2    0.0621   -0.1733  -0.4388
H3    -0.0753  -0.5440  -0.2761
C4    0.0209   0.5234   0.2873
C5    -0.0006  -0.3654  -0.3677
H6    -0.2189  -0.2061  0.0301
C7    -0.0646  -0.0685  0.0547
C8    -0.0822  -0.2332  -0.1360
H9    -0.0378  0.5072   0.1973
C10   0.0598   0.1744   0.1863
S11   0.0364   0.3662   0.3735
C12   -0.1267  -0.1677  -0.0123
H13   0.1201   0.5615   0.2637
H14   0.2218   0.1227   0.0530
H15   -0.0303  0.5913   0.3551
H16   -0.0398  0.1502   0.2215
H17   -0.0128  -0.0555  -0.2349
C18   0.0174   -0.2282  -0.3572
C19   0.1191   0.2805   0.2423
C20   -0.0237  -0.1629  -0.2417
C21   -0.0609  -0.4375  -0.2655
C22   -0.1021  -0.3709  -0.1510
O23   -0.0999  0.3095   0.3840
H24   0.1232   -0.0640  -0.0531
C25   0.0654   -0.0132  0.0229
H26   -0.1494  -0.4267  -0.0713
H27   -0.1142  -0.0307  0.1432
C28   0.1219   0.0938   0.0834
H29   0.2191   0.3144   0.2179

SMILES: C[S@@](=O)/C=C/C=C\C=C/c1ccc(Cl)cc1

---

atom  x (nm)   y (nm)   z (nm)
H1    0.1692   0.0163   0.0640
H2    0.0207   -0.2173  -0.1631
H3    -0.1336  -0.0176  0.0338
C4    -0.0800  0.2599   -0.0008
C5    0.0536   0.2012   0.0352
O6    0.1647   -0.2153  0.0752
O7    -0.1817  0.1988   -0.0224
S8    0.0166   -0.2080  0.0742
H9    -0.0186  -0.3751  -0.0882
C10   -0.0284  -0.0385  0.0461
H11   0.0851   0.2502   0.1281
C12   0.0681   0.0530   0.0489
H13   -0.0793  0.3703   -0.0070
H14   -0.1439  -0.2483  -0.0982
H15   0.1247   0.2386   -0.0393
C16   -0.0374  -0.2680  -0.0865

SMILES: C[S@@](=O)/C=C/CC=O

---

atom  x (nm)   y (nm)   z (nm)
F1    0.1579   0.0696   -0.2788
C2    -0.0447  -0.0542  0.0114
F3    0.0041   0.1872   -0.1770
C4    -0.0503  -0.0068  0.1551
H5    0.0470   -0.0233  0.2018
C6    -0.0897  0.1398   0.1659
C7    0.0771   -0.0091  -0.0734
H8    -0.0188  0.2038   0.1133
H9    -0.0310  0.0098   -0.2613
N10   0.1102   -0.1500  -0.0913
H11   0.1941   -0.1944  -0.1249
C12   0.0094   -0.1966  -0.0100
H13   -0.1399  -0.0378  -0.0394
O14   -0.0195  -0.3063  0.0291
H15   -0.1880  0.1567   0.1220
H16   0.1513   0.0490   -0.0184
H17   -0.1215  -0.0696  0.2088
H18   -0.0933  0.1717   0.2699
C19   0.0455   0.0606   -0.2028

SMILES: CC[C@@H]1C(=O)N[C@H]1C(F)F